Isomers of C15H15ClO, computed (isolated molecules, 298.15 K, ±1.1 kJ/mol)

isomer: relative enthalpy (kJ/mol)
- CC(=O)C/C=C/C=C/C=C/c1ccc(Cl)cc1: 0
- CC(=O)C/C=C/C=C\C=C\c1ccc(Cl)cc1: 6
- CC(=O)C/C=C/C=C/C=C\c1ccc(Cl)cc1: 10
- CC(=O)C/C=C/C=C\C=C/c1ccc(Cl)cc1: 17